## Torsional energies of N#C[C@H]1CC[C@@H](C2CC2)CC1, computed (isolated molecules, the rest relaxed at each angle, atoms numbered as in the SMILES, hydrogens last, machine-learned potential, ±0.1 kcal/mol)

C5-C6-C7-C8 angle (degrees): relative energy (kcal/mol)
- -120: 2.4
- -60: 1.3
- 0: 2.9
- 60: 3.3
- 120: 3.9
- 180: 2.7